## Electron affinities of radicals (calculated, isolated molecules, 298.15 K, ±0.5 kcal/mol)

{"radical": "CC([O])C(O)C(F)(F)F", "anion": "CC([O-])C(O)C(F)(F)F", "electron_affinity_kcal_per_mol": 70.9}
{"radical": "CC(O)C([O])C(F)(F)F", "anion": "CC(O)C([O-])C(F)(F)F", "electron_affinity_kcal_per_mol": 74.7}